**Computed bonds broken and formed (isolated molecules, 298.15 K, bond dissociation enthalpies in kJ/mol, machine-learned potential, ±2 kJ/mol)**

CS(=O)(=O)Oc1ncccc1C(N)=O + ClCl → Cl + CS(=O)(=O)Oc1nccc(Cl)c1C(N)=O
Broken: H-C in CS(=O)(=O)Oc1ncccc1C(N)=O 483, Cl-Cl in ClCl 242
Formed: H-Cl in Cl 431, C-Cl in CS(=O)(=O)Oc1nccc(Cl)c1C(N)=O 400
ΔH = 725 - 831 = -106 kJ/mol

NN1CCC(C(=O)O)CC1=O + Cl → NN1CC(Cl)C(C(=O)O)CC1=O + [H][H]
Broken: C-H in NN1CCC(C(=O)O)CC1=O 421, Cl-H in Cl 431
Formed: C-Cl in NN1CC(Cl)C(C(=O)O)CC1=O 353, H-H in [H][H] 435
ΔH = 852 - 788 = 64 kJ/mol

C=CCC1CCC(C(N)=O)CC1 + ClCl → C=CCC1CCC(C(N)=O)CC1Cl + Cl
Broken: C-H in C=CCC1CCC(C(N)=O)CC1 415, Cl-Cl in ClCl 242
Formed: C-Cl in C=CCC1CCC(C(N)=O)CC1Cl 345, H-Cl in Cl 431
ΔH = 657 - 776 = -119 kJ/mol